Heats of reaction (calculated, isolated molecules, 298.15 K, ±0.7 kcal/mol)

reaction: type | reaction enthalpy (kcal/mol) | ΔG (kcal/mol)
CCCNS(=O)(=O)CC#N + chlorine, ClCl → CC(Cl)CNS(=O)(=O)CC#N + hydrogen chloride, Cl: chlorination of a saturated carbon | -32.5 | -31.2